Computed proton affinities (isolated molecules, 298.15 K, ±0.6 kcal/mol):

CN(C)CNC(=O)OCC(=O)O:

ion formed	atom	proton affinity (kcal/mol)
C[NH+](C)CNC(=O)OCC(=O)O	N	233.8

CN(C)CNC(=O)OCC(C)(C)C:

ion formed	atom	proton affinity (kcal/mol)
C[NH+](C)CNC(=O)OCC(C)(C)C	N	234.5
CN(C)CNC(=O)[OH+]CC(C)(C)C	O	188.4